Bond lengths and angles, calculated (gas phase, atoms numbered as in the SMILES, hydrogens last)

**O=C(O)COc1cccc(Cc2ccccc2)c1**

{"bond": "O1=C2", "length_angstrom": 1.198}
{"bond": "C2-O3", "length_angstrom": 1.346}
{"bond": "C2-C4", "length_angstrom": 1.522}
{"bond": "C4-O5", "length_angstrom": 1.403}
{"bond": "O5-C6", "length_angstrom": 1.368}
{"bond": "C6:C7", "length_angstrom": 1.394}
{"bond": "C7:C8", "length_angstrom": 1.384}
{"bond": "C8:C9", "length_angstrom": 1.396}
{"bond": "C9:C10", "length_angstrom": 1.388}
{"bond": "C10-C11", "length_angstrom": 1.513}
{"bond": "C11-C12", "length_angstrom": 1.510}
{"bond": "C12:C13", "length_angstrom": 1.397}
{"bond": "C13:C14", "length_angstrom": 1.389}
{"bond": "C14:C15", "length_angstrom": 1.394}
{"bond": "C15:C16", "length_angstrom": 1.390}
{"bond": "C16:C17", "length_angstrom": 1.393}
{"bond": "C10:C18", "length_angstrom": 1.397}
{"bond": "C18:C6", "length_angstrom": 1.387}
{"bond": "C17:C12", "length_angstrom": 1.393}
{"bond": "O3-H19", "length_angstrom": 0.968}
{"bond": "C4-H20", "length_angstrom": 1.088}
{"bond": "C4-H21", "length_angstrom": 1.091}
{"bond": "C7-H22", "length_angstrom": 1.080}
{"bond": "C8-H23", "length_angstrom": 1.081}
{"bond": "C9-H24", "length_angstrom": 1.082}
{"bond": "C11-H25", "length_angstrom": 1.092}
{"bond": "C11-H26", "length_angstrom": 1.092}
{"bond": "C13-H27", "length_angstrom": 1.082}
{"bond": "C14-H28", "length_angstrom": 1.081}
{"bond": "C15-H29", "length_angstrom": 1.081}
{"bond": "C16-H30", "length_angstrom": 1.081}
{"bond": "C17-H31", "length_angstrom": 1.083}
{"bond": "C18-H32", "length_angstrom": 1.080}

{"angle": "O1-C2-O3", "value_degrees": 124.2}
{"angle": "O1-C2-C4", "value_degrees": 125.4}
{"angle": "O3-C2-C4", "value_degrees": 110.4}
{"angle": "C2-C4-O5", "value_degrees": 112.3}
{"angle": "C4-O5-C6", "value_degrees": 116.1}
{"angle": "O5-C6-C7", "value_degrees": 116.2}
{"angle": "O5-C6-C18", "value_degrees": 123.5}
{"angle": "C7-C6-C18", "value_degrees": 120.3}
{"angle": "C6-C7-C8", "value_degrees": 119.2}
{"angle": "C7-C8-C9", "value_degrees": 120.8}
{"angle": "C8-C9-C10", "value_degrees": 119.9}
{"angle": "C9-C10-C11", "value_degrees": 121.7}
{"angle": "C9-C10-C18", "value_degrees": 119.4}
{"angle": "C11-C10-C18", "value_degrees": 118.9}

**O=C(O)COc1cccc(O)c1**

{"bond": "O1=C2", "length_angstrom": 1.196}
{"bond": "C2-O3", "length_angstrom": 1.337}
{"bond": "C2-C4", "length_angstrom": 1.518}
{"bond": "C4-O5", "length_angstrom": 1.414}
{"bond": "O5-C6", "length_angstrom": 1.369}
{"bond": "C6:C7", "length_angstrom": 1.394}
{"bond": "C7:C8", "length_angstrom": 1.383}
{"bond": "C8:C9", "length_angstrom": 1.393}
{"bond": "C9:C10", "length_angstrom": 1.387}
{"bond": "C10-O11", "length_angstrom": 1.362}
{"bond": "C10:C12", "length_angstrom": 1.395}
{"bond": "C12:C6", "length_angstrom": 1.387}
{"bond": "O3-H13", "length_angstrom": 0.967}
{"bond": "C4-H14", "length_angstrom": 1.091}
{"bond": "C4-H15", "length_angstrom": 1.091}
{"bond": "C7-H16", "length_angstrom": 1.079}
{"bond": "C8-H17", "length_angstrom": 1.080}
{"bond": "C9-H18", "length_angstrom": 1.082}
{"bond": "O11-H19", "length_angstrom": 0.960}
{"bond": "C12-H20", "length_angstrom": 1.078}

{"angle": "O1-C2-O3", "value_degrees": 122.8}
{"angle": "O1-C2-C4", "value_degrees": 121.3}
{"angle": "O3-C2-C4", "value_degrees": 115.9}
{"angle": "C2-C4-O5", "value_degrees": 108.9}
{"angle": "C4-O5-C6", "value_degrees": 117.9}
{"angle": "O5-C6-C7", "value_degrees": 115.7}
{"angle": "O5-C6-C12", "value_degrees": 123.0}
{"angle": "C7-C6-C12", "value_degrees": 121.2}
{"angle": "C6-C7-C8", "value_degrees": 118.9}
{"angle": "C7-C8-C9", "value_degrees": 121.1}
{"angle": "C8-C9-C10", "value_degrees": 119.0}
{"angle": "C9-C10-O11", "value_degrees": 122.7}
{"angle": "C9-C10-C12", "value_degrees": 121.1}
{"angle": "O11-C10-C12", "value_degrees": 116.1}

**O=C(O)c1cccc(OCBr)c1**

{"bond": "O1=C2", "length_angstrom": 1.205}
{"bond": "C2-O3", "length_angstrom": 1.348}
{"bond": "C2-C4", "length_angstrom": 1.484}
{"bond": "C4:C5", "length_angstrom": 1.389}
{"bond": "C5:C6", "length_angstrom": 1.392}
{"bond": "C6:C7", "length_angstrom": 1.385}
{"bond": "C7:C8", "length_angstrom": 1.394}
{"bond": "C8-O9", "length_angstrom": 1.372}
{"bond": "O9-C10", "length_angstrom": 1.378}
{"bond": "C10-Br11", "length_angstrom": 1.962}
{"bond": "C8:C12", "length_angstrom": 1.385}
{"bond": "C12:C4", "length_angstrom": 1.397}
{"bond": "O3-H13", "length_angstrom": 0.965}
{"bond": "C5-H14", "length_angstrom": 1.079}
{"bond": "C6-H15", "length_angstrom": 1.080}
{"bond": "C7-H16", "length_angstrom": 1.080}
{"bond": "C10-H17", "length_angstrom": 1.086}
{"bond": "C10-H18", "length_angstrom": 1.081}
{"bond": "C12-H19", "length_angstrom": 1.079}

{"angle": "O1-C2-O3", "value_degrees": 122.4}
{"angle": "O1-C2-C4", "value_degrees": 124.7}
{"angle": "O3-C2-C4", "value_degrees": 112.9}
{"angle": "C2-C4-C5", "value_degrees": 121.9}
{"angle": "C2-C4-C12", "value_degrees": 116.9}
{"angle": "C5-C4-C12", "value_degrees": 121.2}
{"angle": "C4-C5-C6", "value_degrees": 119.1}
{"angle": "C5-C6-C7", "value_degrees": 120.4}
{"angle": "C6-C7-C8", "value_degrees": 119.9}
{"angle": "C7-C8-O9", "value_degrees": 114.9}
{"angle": "C7-C8-C12", "value_degrees": 120.7}
{"angle": "O9-C8-C12", "value_degrees": 124.4}
{"angle": "C8-O9-C10", "value_degrees": 118.5}
{"angle": "O9-C10-Br11", "value_degrees": 112.9}

**O=C(O)c1cccc(OCC2CC2)c1**

{"bond": "O1=C2", "length_angstrom": 1.206}
{"bond": "C2-O3", "length_angstrom": 1.349}
{"bond": "C2-C4", "length_angstrom": 1.483}
{"bond": "C4:C5", "length_angstrom": 1.389}
{"bond": "C5:C6", "length_angstrom": 1.393}
{"bond": "C6:C7", "length_angstrom": 1.384}
{"bond": "C7:C8", "length_angstrom": 1.399}
{"bond": "C8-O9", "length_angstrom": 1.356}
{"bond": "O9-C10", "length_angstrom": 1.424}
{"bond": "C10-C11", "length_angstrom": 1.491}
{"bond": "C11-C12", "length_angstrom": 1.499}
{"bond": "C12-C13", "length_angstrom": 1.503}
{"bond": "C8:C14", "length_angstrom": 1.389}
{"bond": "C14:C4", "length_angstrom": 1.398}
{"bond": "C13-C11", "length_angstrom": 1.502}
{"bond": "O3-H15", "length_angstrom": 0.965}
{"bond": "C5-H16", "length_angstrom": 1.078}
{"bond": "C6-H17", "length_angstrom": 1.081}
{"bond": "C7-H18", "length_angstrom": 1.081}
{"bond": "C10-H19", "length_angstrom": 1.094}
{"bond": "C10-H20", "length_angstrom": 1.095}
{"bond": "C11-H21", "length_angstrom": 1.081}
{"bond": "C12-H22", "length_angstrom": 1.080}
{"bond": "C12-H23", "length_angstrom": 1.078}
{"bond": "C13-H24", "length_angstrom": 1.078}
{"bond": "C13-H25", "length_angstrom": 1.080}
{"bond": "C14-H26", "length_angstrom": 1.078}

{"angle": "O1-C2-O3", "value_degrees": 122.1}
{"angle": "O1-C2-C4", "value_degrees": 124.8}
{"angle": "O3-C2-C4", "value_degrees": 113.1}
{"angle": "C2-C4-C5", "value_degrees": 121.8}
{"angle": "C2-C4-C14", "value_degrees": 116.9}
{"angle": "C5-C4-C14", "value_degrees": 121.2}
{"angle": "C4-C5-C6", "value_degrees": 118.8}
{"angle": "C5-C6-C7", "value_degrees": 120.6}
{"angle": "C6-C7-C8", "value_degrees": 120.2}
{"angle": "C7-C8-O9", "value_degrees": 115.7}
{"angle": "C7-C8-C14", "value_degrees": 119.8}
{"angle": "O9-C8-C14", "value_degrees": 124.5}
{"angle": "C8-O9-C10", "value_degrees": 117.1}
{"angle": "O9-C10-C11", "value_degrees": 108.1}

**O=C(O)c1cccc(OCF)c1**

{"bond": "O1=C2", "length_angstrom": 1.205}
{"bond": "C2-O3", "length_angstrom": 1.348}
{"bond": "C2-C4", "length_angstrom": 1.484}
{"bond": "C4:C5", "length_angstrom": 1.390}
{"bond": "C5:C6", "length_angstrom": 1.392}
{"bond": "C6:C7", "length_angstrom": 1.385}
{"bond": "C7:C8", "length_angstrom": 1.393}
{"bond": "C8-O9", "length_angstrom": 1.373}
{"bond": "O9-C10", "length_angstrom": 1.380}
{"bond": "C10-F11", "length_angstrom": 1.375}
{"bond": "C8:C12", "length_angstrom": 1.386}
{"bond": "C12:C4", "length_angstrom": 1.397}
{"bond": "O3-H13", "length_angstrom": 0.965}
{"bond": "C5-H14", "length_angstrom": 1.078}
{"bond": "C6-H15", "length_angstrom": 1.080}
{"bond": "C7-H16", "length_angstrom": 1.080}
{"bond": "C10-H17", "length_angstrom": 1.085}
{"bond": "C10-H18", "length_angstrom": 1.090}
{"bond": "C12-H19", "length_angstrom": 1.079}

{"angle": "O1-C2-O3", "value_degrees": 122.3}
{"angle": "O1-C2-C4", "value_degrees": 124.7}
{"angle": "O3-C2-C4", "value_degrees": 113.0}
{"angle": "C2-C4-C5", "value_degrees": 121.9}
{"angle": "C2-C4-C12", "value_degrees": 116.9}
{"angle": "C5-C4-C12", "value_degrees": 121.2}
{"angle": "C4-C5-C6", "value_degrees": 119.1}
{"angle": "C5-C6-C7", "value_degrees": 120.4}
{"angle": "C6-C7-C8", "value_degrees": 119.9}
{"angle": "C7-C8-O9", "value_degrees": 115.4}
{"angle": "C7-C8-C12", "value_degrees": 120.6}
{"angle": "O9-C8-C12", "value_degrees": 124.0}
{"angle": "C8-O9-C10", "value_degrees": 117.4}
{"angle": "O9-C10-F11", "value_degrees": 110.8}

**O=C(O)c1cccc(OC[N+](=O)[O-])c1**

{"bond": "O1=C2", "length_angstrom": 1.205}
{"bond": "C2-O3", "length_angstrom": 1.347}
{"bond": "C2-C4", "length_angstrom": 1.484}
{"bond": "C4:C5", "length_angstrom": 1.389}
{"bond": "C5:C6", "length_angstrom": 1.392}
{"bond": "C6:C7", "length_angstrom": 1.385}
{"bond": "C7:C8", "length_angstrom": 1.393}
{"bond": "C8-O9", "length_angstrom": 1.377}
{"bond": "O9-C10", "length_angstrom": 1.369}
{"bond": "C10-N11", "length_angstrom": 1.522}
{"bond": "N11=O12", "length_angstrom": 1.220}
{"bond": "N11-O13", "length_angstrom": 1.213}
{"bond": "C8:C14", "length_angstrom": 1.384}
{"bond": "C14:C4", "length_angstrom": 1.397}
{"bond": "O3-H15", "length_angstrom": 0.965}
{"bond": "C5-H16", "length_angstrom": 1.078}
{"bond": "C6-H17", "length_angstrom": 1.080}
{"bond": "C7-H18", "length_angstrom": 1.080}
{"bond": "C10-H19", "length_angstrom": 1.088}
{"bond": "C10-H20", "length_angstrom": 1.084}
{"bond": "C14-H21", "length_angstrom": 1.080}

{"angle": "O1-C2-O3", "value_degrees": 122.6}
{"angle": "O1-C2-C4", "value_degrees": 124.5}
{"angle": "O3-C2-C4", "value_degrees": 112.9}
{"angle": "C2-C4-C5", "value_degrees": 122.0}
{"angle": "C2-C4-C14", "value_degrees": 116.8}
{"angle": "C5-C4-C14", "value_degrees": 121.1}
{"angle": "C4-C5-C6", "value_degrees": 119.1}
{"angle": "C5-C6-C7", "value_degrees": 120.5}
{"angle": "C6-C7-C8", "value_degrees": 119.7}
{"angle": "C7-C8-O9", "value_degrees": 115.0}
{"angle": "C7-C8-C14", "value_degrees": 120.8}
{"angle": "O9-C8-C14", "value_degrees": 124.3}
{"angle": "C8-O9-C10", "value_degrees": 118.0}
{"angle": "O9-C10-N11", "value_degrees": 112.5}